# Conformers (calculated, isolated molecules, atoms numbered as in the SMILES, hydrogens last, ±0.4 kJ/mol)

## Cc1nc(CS(=O)(=O)Nc2nnn[nH]2)c2ccccc2n1

conformer  shape                                                                                                                                       energy above the lowest (kJ/mol)
1          N3-C4-C5-S6 90°; C4-C5-S6-O7 -165°; C5-S6-N9-C10 78°; S6-N9-C10-N11 -155°; hydrogen bond N14-H···O8 2.17 Å                                  0.0
2          N3-C4-C5-S6 -39°; C4-C5-S6-O7 -48°; C5-S6-N9-C10 75°; S6-N9-C10-N11 -140°; hydrogen bond N9-H···N3 2.09 Å; hydrogen bond N14-H···O8 2.22 Å  5.0
3          N3-C4-C5-S6 93°; C4-C5-S6-O7 71°; C5-S6-N9-C10 -66°; S6-N9-C10-N11 149°; hydrogen bond N14-H···O8 2.25 Å                                    6.5
4          N3-C4-C5-S6 -41°; C4-C5-S6-O7 -49°; C5-S6-N9-C10 158°; S6-N9-C10-N11 150°; hydrogen bond N9-H···N3 2.07 Å; hydrogen bond N14-H···O8 2.19 Å  14.5

## Cc1nc(CSc2ncc3nc[nH]c3n2)nnc1C(F)(F)F

conformer  shape                                                                        energy above the lowest (kJ/mol)
1          N3-C4-C5-S6 -44°; C4-C5-S6-C7 -63°; C5-S6-C7-N8 -179°; N17-C18-C19-F20 121°  0.0
2          N3-C4-C5-S6 48°; C4-C5-S6-C7 68°; C5-S6-C7-N8 179°; N17-C18-C19-F20 9°       0.1
3          N3-C4-C5-S6 -47°; C4-C5-S6-C7 -66°; C5-S6-C7-N8 -180°; N17-C18-C19-F20 120°  0.1
4          N3-C4-C5-S6 56°; C4-C5-S6-C7 -91°; C5-S6-C7-N8 -13°; N17-C18-C19-F20 118°    4.3
5          N3-C4-C5-S6 83°; C4-C5-S6-C7 -178°; C5-S6-C7-N8 2°; N17-C18-C19-F20 122°     8.2